## Deprotonation enthalpies of CCCCCCN, calculated (gas phase, 298.15 K, from a machine-learned potential, ±0.019 eV)

ion formed: atom; deprotonation enthalpy (eV)
CCCCCC[NH-]: N; 17.177